**Conformers (calculated, gas phase, atoms numbered as in the SMILES, hydrogens last, ±0.4 kJ/mol)**

COC\C=C/C=C/C=C\[C@@H]1CO1:

conformer: shape | ΔE (kJ/mol)
1: C1-O2-C3-C4 66°; O2-C3-C4-C5 41°; C4-C5-C6-C7 -179°; C6-C7-C8-C9 179°; C8-C9-C10-C11 -150° | 0.0
2: C1-O2-C3-C4 -70°; O2-C3-C4-C5 -26°; C4-C5-C6-C7 177°; C6-C7-C8-C9 178°; C8-C9-C10-C11 -150° | 0.0
3: C1-O2-C3-C4 -69°; O2-C3-C4-C5 130°; C4-C5-C6-C7 179°; C6-C7-C8-C9 179°; C8-C9-C10-C11 80° | 1.9
4: C1-O2-C3-C4 -177°; O2-C3-C4-C5 -128°; C4-C5-C6-C7 -180°; C6-C7-C8-C9 180°; C8-C9-C10-C11 76° | 3.4
5: C1-O2-C3-C4 -68°; O2-C3-C4-C5 -31°; C4-C5-C6-C7 179°; C6-C7-C8-C9 -180°; C8-C9-C10-C11 73° | 4.7

O=C(O)CCOP(=O)(O)O:

1: O1-C2-O3-H11 1°; O1-C2-C4-C5 -7°; C2-C4-C5-O6 -67°; C4-C5-O6-P7 135°; C5-O6-P7-O8 -178°; hydrogen bond O9-H···O1 1.81 Å | 0.0
2: O1-C2-O3-H11 -1°; O1-C2-C4-C5 -5°; C2-C4-C5-O6 69°; C4-C5-O6-P7 -130°; C5-O6-P7-O8 -29°; hydrogen bond O10-H···O1 1.84 Å | 0.1
3: O1-C2-O3-H11 5°; O1-C2-C4-C5 -14°; C2-C4-C5-O6 -83°; C4-C5-O6-P7 56°; C5-O6-P7-O8 -67°; hydrogen bond O10-H···O1 1.91 Å | 3.6
4: O1-C2-O3-H11 1°; O1-C2-C4-C5 8°; C2-C4-C5-O6 -69°; C4-C5-O6-P7 127°; C5-O6-P7-O8 23°; hydrogen bond O9-H···O1 1.87 Å | 4.1
5: O1-C2-O3-H11 -2°; O1-C2-C4-C5 11°; C2-C4-C5-O6 86°; C4-C5-O6-P7 -77°; C5-O6-P7-O8 -160°; hydrogen bond O10-H···O1 1.82 Å | 8.2

17
O=C(O)CCOP(=O)(O)O conformer 1, 0.0 kJ/mol
O -1.40 -0.45 -1.32
C -1.86 0.35 -0.53
O -3.18 0.54 -0.42
C -1.09 1.24 0.39
C 0.39 0.96 0.39
O 0.59 -0.34 0.95
P 1.58 -1.38 0.28
O 1.60 -2.64 1.01
O 1.20 -1.38 -1.24
O 2.99 -0.66 0.21
H -3.61 -0.07 -1.04
H -1.50 1.12 1.40
H -1.28 2.27 0.09
H 0.92 1.68 1.01
H 0.79 1.00 -0.62
H 0.25 -1.19 -1.38
H 3.60 -1.06 0.83

17
O=C(O)CCOP(=O)(O)O conformer 2, 0.1 kJ/mol
O 0.76 -0.73 -1.58
C -0.38 -1.16 -1.52
O -0.97 -1.76 -2.55
C -1.28 -1.10 -0.32
C -0.62 -0.54 0.91
O -0.36 0.86 0.71
P 1.09 1.42 1.03
O 1.78 0.68 2.07
O 0.83 2.94 1.34
O 1.78 1.55 -0.37
H -0.34 -1.75 -3.29
H -1.65 -2.10 -0.13
H -2.15 -0.50 -0.60
H 0.30 -1.06 1.15
H -1.29 -0.63 1.76
H 0.90 3.11 2.28
H 1.60 0.76 -0.91

17
O=C(O)CCOP(=O)(O)O conformer 3, 3.6 kJ/mol
O -0.28 -1.82 0.62
C -0.96 -1.37 -0.28
O -2.25 -1.68 -0.43
C -0.46 -0.49 -1.39
C 0.92 0.09 -1.15
O 0.92 1.28 -0.34
P 0.25 1.27 1.10
O -1.19 1.09 1.10
O 0.73 2.65 1.68
O 1.08 0.21 1.93
H -2.49 -2.23 0.33
H -1.20 0.29 -1.57
H -0.43 -1.11 -2.29
H 1.35 0.40 -2.09
H 1.57 -0.65 -0.69
H 1.69 2.75 1.70
H 0.74 -0.68 1.75

17
O=C(O)CCOP(=O)(O)O conformer 4, 4.1 kJ/mol
O 0.94 1.41 -0.65
C 1.75 0.67 -0.13
O 3.00 1.06 0.11
C 1.51 -0.74 0.31
C 0.17 -1.30 -0.12
O -0.88 -0.63 0.58
P -2.07 0.03 -0.23
O -2.26 -0.55 -1.55
O -1.79 1.58 -0.14
O -3.31 -0.11 0.72
H 3.08 1.97 -0.18
H 1.59 -0.76 1.40
H 2.32 -1.36 -0.08
H 0.02 -1.21 -1.19
H 0.12 -2.36 0.14
H -0.88 1.77 -0.42
H -3.31 0.52 1.44

COC(=O)Cc1cccc(O[N+](=O)[O-])c1:

1: C1-O2-C3-O4 -2°; O2-C3-C5-C6 -83°; C3-C5-C6-C7 -82°; C9-C10-O11-N12 93°; C10-O11-N12-O13 180° | 0.0
2: C1-O2-C3-O4 2°; O2-C3-C5-C6 85°; C3-C5-C6-C7 81°; C9-C10-O11-N12 95°; C10-O11-N12-O13 -180° | 0.3
3: C1-O2-C3-O4 2°; O2-C3-C5-C6 89°; C3-C5-C6-C7 -111°; C9-C10-O11-N12 92°; C10-O11-N12-O13 179° | 0.4
4: C1-O2-C3-O4 -2°; O2-C3-C5-C6 -88°; C3-C5-C6-C7 107°; C9-C10-O11-N12 92°; C10-O11-N12-O13 -180° | 0.7
5: C1-O2-C3-O4 -2°; O2-C3-C5-C6 -90°; C3-C5-C6-C7 96°; C9-C10-O11-N12 93°; C10-O11-N12-O13 -180° | 0.9